Effects of one substituent (computed, gas phase, 298.15 K, from a machine-learned potential, ±0.5 kcal/mol)

Imine formation with methylamine with CN

substituent: molecule | product | reaction enthalpy (kcal/mol)
- amino: Nc1cccc(C(=O)CC(=O)O)c1 | CN=C(CC(=O)O)c1cccc(N)c1 + O | -1.8
- hydroxy: O=C(O)CC(=O)c1cccc(O)c1 | CN=C(CC(=O)O)c1cccc(O)c1 + O | -1.5
- trifluoromethyl: O=C(O)CC(=O)c1cccc(C(F)(F)F)c1 | CN=C(CC(=O)O)c1cccc(C(F)(F)F)c1 + O | -1.8
- methylthio: CSc1cccc(C(=O)CC(=O)O)c1 | CN=C(CC(=O)O)c1cccc(SC)c1 + O | -1.7
- methyl: Cc1cccc(C(=O)CC(=O)O)c1 | CN=C(CC(=O)O)c1cccc(C)c1 + O | -1.8
- methylsulfonyl: CS(=O)(=O)c1cccc(C(=O)CC(=O)O)c1 | CN=C(CC(=O)O)c1cccc(S(C)(=O)=O)c1 + O | -1.9
- chloro: O=C(O)CC(=O)c1cccc(Cl)c1 | CN=C(CC(=O)O)c1cccc(Cl)c1 + O | -0.9
- cyano: N#Cc1cccc(C(=O)CC(=O)O)c1 | CN=C(CC(=O)O)c1cccc(C#N)c1 + O | -2.2

Proton affinity

substituent: molecule | product | proton affinity (kcal/mol)
- dimethylphosphino: CP(C)NC(=O)N[N+](=O)[O-] | CP(C)NC(=[OH+])N[N+](=O)[O-] | 204.7
- hydroxy: O=C(NO)N[N+](=O)[O-] | O=[N+]([O-])NC(=[OH+])NO | 194.1
- acetoxy: CC(=O)ONC(=O)N[N+](=O)[O-] | CC(=O)ONC(=[OH+])N[N+](=O)[O-] | 196.3
- acetyl: CC(=O)NC(=O)N[N+](=O)[O-] | CC(=O)NC(=[OH+])N[N+](=O)[O-] | 200.4
- 4-aminophenyl: Nc1ccc(NC(=O)N[N+](=O)[O-])cc1 | Nc1ccc(NC(=[OH+])N[N+](=O)[O-])cc1 | 207.8
- ethyl: CCNC(=O)N[N+](=O)[O-] | CCNC(=[OH+])N[N+](=O)[O-] | 199.7
- H: NC(=O)N[N+](=O)[O-] | NC(=[OH+])N[N+](=O)[O-] | 193.0
- propynyl: CC#CNC(=O)N[N+](=O)[O-] | CC#CNC(=[OH+])N[N+](=O)[O-] | 198.7

substituent: molecule | product | proton affinity (kcal/mol)
- hydroxy: CCC(=O)CO | CCC(=[OH+])CO | 198.3
- chloro: CCC(=O)CCl | CCC(=[OH+])CCl | 193.9
- bromo: CCC(=O)CBr | CCC(=[OH+])CBr | 192.9
- methoxycarbonyl: CCC(=O)CC(=O)OC | CCC(=[OH+])CC(=O)OC | 209.5
- cyanomethyl: CCC(=O)CCC#N | CCC(=[OH+])CCC#N | 192.3
- cyano: CCC(=O)CC#N | CCC(=[OH+])CC#N | 185.4
- carboxy: CCC(=O)CC(=O)O | CCC(=[OH+])CC(=O)O | 204.5
- 2-furyl: CCC(=O)Cc1ccco1 | CCC(=[OH+])Cc1ccco1 | 203.6